# Bridge cut from table salt, Na25Cl25, heated, 1.5 ps at each temperature, calculated

temperature (K),bonds left from before heating,pieces,outcome
300,100%,1,bends but holds
700,91%,1,bends but holds
1100,78%,1,rearranges
1600,61%,1,loses its order
2200,44%,1,loses its order

Relaxed (Å):
Na -7.98 0.38 -0.73
Cl -9.25 1.09 1.36
Na -9.28 0.85 3.98
Cl -9.65 0.75 6.45
Cl -5.81 1.64 -0.56
Na -7.01 2.58 1.63
Cl -6.71 1.79 4.21
Na -7.54 2.08 7.03
Na -3.85 3.15 0.41
Cl -5.38 4.59 2.00
Na -5.79 4.34 4.53
Cl -6.43 4.52 7.02
Na -4.94 0.21 5.34
Cl -5.16 0.97 7.84
Na -4.46 3.52 8.36
Cl -2.39 0.09 5.17
Na -2.41 0.71 7.79
Cl -1.93 3.24 8.38
Na 0.67 0.89 0.62
Cl 0.65 -0.51 2.83
Na 0.39 -0.49 5.50
Cl 0.03 -0.23 8.17
Cl -1.53 2.27 1.01
Na -0.95 1.61 3.49
Cl 0.99 2.23 5.22
Na 0.56 2.57 7.82
Cl 2.94 1.99 1.00
Na 2.83 1.06 3.56
Cl 3.14 -0.90 5.82
Na 2.62 -0.12 8.33
Cl 2.89 2.37 9.10
Na 4.96 -2.22 6.98
Cl 5.14 -1.04 9.33
Na 5.13 1.60 9.94
Cl 5.93 -1.47 0.81
Na 6.56 -1.19 3.32
Cl 7.17 -1.26 6.02
Na 7.79 -0.66 8.61
Na 5.37 1.17 0.73
Cl 5.72 1.36 3.55
Na 6.60 1.56 6.00
Cl 7.32 2.01 8.61
Na 8.33 -0.65 0.32
Cl 9.21 -0.73 2.82
Na 9.73 -0.44 5.39
Cl 10.33 -0.35 7.99
Cl 7.88 1.90 0.19
Na 8.33 1.89 2.75
Cl 9.14 2.23 5.27
Na 9.81 2.17 7.78

* * *

# Dumbbell cut from germanium, Ge47H58, heated, 1.5 ps at each temperature

temperature (K),bonds left from before heating,pieces,outcome
300,100%,1,holds its shape
700,100%,1,holds its shape
1100,100%,1,holds its shape
1600,100%,1,holds its shape
2200,98%,1,holds its shape